Electron affinities of radicals (calculated, isolated molecules, 298.15 K, ±0.5 kcal/mol)

radical: anion, electron affinity (kcal/mol)
[CH2]S(=O)(=O)C1CCC(=O)CC1: [CH2-]S(=O)(=O)C1CCC(=O)CC1, 58.8
CS(=O)(=O)[C]1CCC(=O)CC1: CS(=O)(=O)[C-]1CCC(=O)CC1, 51.1
CS(=O)(=O)C1C[CH]C(=O)CC1: CS(=O)(=O)C1C[CH-]C(=O)CC1, 48.6